Enthalpies of isomers (calculated, gas phase, 298.15 K)

C16H21N5O2S (±0.3 kcal/mol):

isomer: enthalpy above the lowest of these (kcal/mol)
Cc1ncc(CC[C@@H](C(=O)O)[C@H]2CSCCc3c[nH]nc3C2)nn1: 5.2
Cc1ncc(CC[C@@H](C(=O)O)[C@@H]2CSCCc3c[nH]nc3C2)nn1: 0.0

C7H12ClNS (±0.2 kcal/mol):

C=C[C@@H](CCl)N/C=C/SC: 1.6
C=C[C@@H](CCl)N/C=C\SC: 0.0

C6H9NO5 (±0.5 kcal/mol):

COC[C@@H]1C(=O)OC[C@H]1[N+](=O)[O-]: 93.4
COC(=O)[C@@H]1CO[C@@H]([N+](=O)[O-])C1: 86.8
CC(=O)CN(OC(C)=O)C(=O)O: 38.5
CC(=O)O/C(CCC(=O)O)=N\O: 38.1
COC(=O)CC(=O)OC(=O)CN: 14.8
CC(=O)OCC(=O)OCC(N)=O: 0.0